**Conformers of C=C[C@@H](Cl)C[C@H](C=C)c1ccccc1, calculated (gas phase, atoms numbered as in the SMILES, hydrogens last, ±0.004 eV)**

conformer: shape | relative energy (eV)
- 1: C1-C2-C3-Cl4 120°; C2-C3-C5-C6 63°; C3-C5-C6-C7 -175°; C5-C6-C7-C8 -128°; C5-C6-C9-C10 50° | 0.000
- 2: C1-C2-C3-Cl4 118°; C2-C3-C5-C6 176°; C3-C5-C6-C7 -62°; C5-C6-C7-C8 111°; C5-C6-C9-C10 -123° | 0.019
- 3: C1-C2-C3-Cl4 -3°; C2-C3-C5-C6 172°; C3-C5-C6-C7 -61°; C5-C6-C7-C8 111°; C5-C6-C9-C10 60° | 0.049
- 4: C1-C2-C3-Cl4 -123°; C2-C3-C5-C6 177°; C3-C5-C6-C7 -61°; C5-C6-C7-C8 111°; C5-C6-C9-C10 61° | 0.050
- 5: C1-C2-C3-Cl4 -112°; C2-C3-C5-C6 70°; C3-C5-C6-C7 -180°; C5-C6-C7-C8 -2°; C5-C6-C9-C10 68° | 0.068